Calculated bonds broken and formed (gas phase, 298.15 K, bond dissociation enthalpies in kcal/mol, machine-learned potential, ±0.6 kcal/mol)

COC1CCN(C(C)=O)CC1 + CCl → COC1CCN(C)CC1 + CC(=O)Cl: ΔH 10.0 kcal/mol
  broken: N-C in COC1CCN(C(C)=O)CC1 91.2, C-Cl in CCl 83.6
  formed: N-C in COC1CCN(C)CC1 80.6, C-Cl in CC(=O)Cl 84.2